A relaxed molecule, computed positions (Å). Atoms in the order of the SMILES, hydrogens last

**C=CO[C@H](C#CC)/C=C\N(C)C**

Angles: C1–C2–O3 128°, C2–O3–C4 116°, O3–C4–C5 111°, O3–C4–C8 109°, C5–C4–C8 110°, C4–C5–C6 179°, C5–C6–C7 180°, C4–C8–C9 129°, C8–C9–N10 132°, C9–N10–C11 117°, C9–N10–C12 122°, C11–N10–C12 114°

C4 [C@H]: H16, C5, C8 anticlockwise seen from O3
C8=C9 Z: C4 and N10 on the same side

atom x y z
C1 2.407 -1.181 -1.407
C2 2.572 -0.332 -0.390
O3 1.657 0.490 0.179
C4 0.314 0.413 -0.341
C5 0.235 1.024 -1.672
C6 0.152 1.540 -2.760
C7 0.061 2.158 -4.078
C8 -0.607 1.112 0.612
C9 -1.195 0.631 1.725
N10 -1.081 -0.567 2.389
C11 -2.228 -0.994 3.160
C12 -0.280 -1.651 1.867
H13 3.254 -1.777 -1.710
H14 1.489 -1.278 -1.962
H15 3.523 -0.230 0.114
H16 0.058 -0.643 -0.431
H17 -0.908 1.955 -4.530
H18 0.185 3.237 -4.008
H19 0.833 1.768 -4.739
H20 -0.806 2.149 0.388
H21 -1.856 1.313 2.244
H22 -1.905 -1.668 3.951
H23 -2.704 -0.129 3.616
H24 -2.972 -1.516 2.546
H25 -0.766 -2.174 1.034
H26 0.687 -1.276 1.540
H27 -0.116 -2.373 2.665